Calculated enthalpies of isomers of C9H12OS3 (isolated molecules, 298.15 K, ±2 kJ/mol)

| isomer | enthalpy above the lowest of these (kJ/mol) |
| --- | --- |
| COc1ccc(CSSCS)cc1 | 0.0 |
| CSCSSCOc1ccccc1 | 13.7 |